# Computed electron affinities of radicals (isolated molecules, 298.15 K, ±1.8 kJ/mol)

radical               anion                  electron affinity (kJ/mol)
C=C[C]([SiH3])S(C)=O  C=C[C-]([SiH3])S(C)=O  200.3